Distorted molecules: calculated positions (Å), relaxed positions (Å), forces (eV/Å, ±0.009) and work on the way back, half of force times distance (eV); atoms in the order of the SMILES, hydrogens last

**NC(=O)CC[C@@H]1CO1**

atom x y z x0 y0 z0 Fx Fy Fz work
N1 0.394 -2.081 -1.671 0.313 -2.306 -1.711 -7.392 -11.736 12.552 1.369
C2 -0.445 -1.496 -0.739 -0.375 -1.584 -0.788 4.919 4.248 -9.744 0.224
O3 -0.817 -2.015 0.174 -0.911 -2.103 0.172 -4.012 -4.313 7.925 0.370
C4 -0.486 -0.084 -1.244 -0.459 -0.096 -1.073 -3.483 -0.284 8.675 0.696
C5 -0.935 0.706 0.187 -0.810 0.707 0.171 6.413 -4.487 -1.523 0.411
C6 0.264 0.551 1.139 0.307 0.671 1.171 1.888 5.480 0.824 0.383
C7 0.712 1.992 1.951 0.725 1.866 1.899 5.511 -13.975 0.862 0.894
O8 1.545 1.155 0.801 1.488 1.390 0.785 -2.373 2.345 0.863 0.336
H9 0.801 -1.809 -2.336 0.833 -1.862 -2.442 6.885 5.713 -11.943 0.592
H10 0.347 -3.200 -1.587 0.411 -3.293 -1.566 0.556 3.513 -0.318 -0.149
H11 -1.287 0.066 -1.798 -1.222 0.040 -1.842 -2.935 0.679 -3.539 -0.026
H12 0.461 0.053 -1.486 0.485 0.259 -1.491 3.718 1.920 -1.609 0.246
H13 -1.006 1.650 -0.028 -0.999 1.742 -0.111 -0.813 5.319 -0.951 0.281
H14 -1.662 0.309 0.758 -1.713 0.299 0.624 -3.204 -1.526 0.869 0.031
H15 0.608 -0.271 1.685 0.514 -0.295 1.617 -1.060 -1.703 0.763 0.044
H16 0.286 2.793 1.768 0.199 2.796 1.725 -3.561 7.441 -2.163 0.213
H17 1.241 1.658 2.912 1.213 1.768 2.860 -1.059 1.367 -1.541 0.130

Sum of the work: 6.045 eV. Energy above the relaxed shape: 6.078 eV

**O=C(CCCl)/N=C\O**

atom x y z x0 y0 z0 Fx Fy Fz work
O1 -0.294 -0.020 -1.302 -0.294 -0.020 -1.302 -0.012 -0.009 -0.023 0.000
C2 -0.309 -0.113 -0.075 -0.309 -0.113 -0.075 -0.016 0.081 -0.046 0.000
C3 0.884 0.270 0.752 0.884 0.270 0.752 -0.926 2.771 -1.891 0.000
C4 2.040 0.751 -0.095 2.040 0.751 -0.095 -0.015 0.066 -0.031 0.000
Cl5 3.417 1.190 0.953 3.417 1.190 0.953 -0.005 -0.007 -0.004 0.000
N6 -1.388 -0.563 0.678 -1.388 -0.563 0.678 0.025 0.002 0.028 0.000
C7 -2.457 -0.901 0.037 -2.457 -0.901 0.037 -0.010 -0.012 -0.036 0.000
O8 -2.663 -0.877 -1.259 -2.663 -0.877 -1.259 0.025 0.015 0.005 0.000
H9 0.569 1.037 1.461 0.569 1.037 1.461 -0.021 0.051 -0.052 0.000
H10 1.145 -0.525 1.306 1.167 -0.594 1.355 0.978 -2.928 2.041 0.162
H11 1.778 1.634 -0.668 1.778 1.634 -0.668 0.012 -0.011 -0.007 0.000
H12 2.387 -0.019 -0.776 2.387 -0.019 -0.776 -0.002 -0.001 0.003 0.000
H13 -3.314 -1.253 0.597 -3.314 -1.253 0.597 -0.017 -0.007 0.010 0.000
H14 -1.817 -0.543 -1.656 -1.817 -0.543 -1.656 -0.016 -0.010 0.007 0.000

Sum of the work: 0.162 eV. Energy above the relaxed shape: 0.148 eV